Vibrations (calculated, isolated molecules, harmonic)

O=C[C@H]1c2ncccc2C[C@@H]1C(=O)N(CO)c1cncnc1, C15H14N4O3

Frequencies (harmonic, cm-1): 25, 35, 37, 48, 61, 74, 85, 121, 132, 160, 182, 213, 233, 239, 301, 327, 329, 345, 416, 416, 425, 454, 503, 520, 537, 551, 581, 616, 629, 646, 672, 726, 744, 748, 769, 797, 806, 816, 866, 909, 940, 955, 966, 975, 997, 1006, 1022, 1036, 1048, 1050, 1064, 1070, 1077, 1094, 1103, 1137, 1146, 1187, 1191, 1196, 1209, 1215, 1241, 1246, 1260, 1287, 1298, 1319, 1337, 1344, 1375, 1387, 1407, 1410, 1435, 1453, 1462, 1464, 1480, 1490, 1499, 1506, 1598, 1626, 1632, 1640, 1707, 1764, 2993, 3017, 3042, 3078, 3097, 3119, 3153, 3173, 3180, 3182, 3188, 3198, 3211, 3789
Zero-point energy: 734.9 kJ/mol
Entropy at 298.15 K (vibrations below 60 cm^-1 counted as 60): 589.5 J/(mol K)
Rotational constants (GHz): 0.457, 0.188, 0.174

O=C[C@H]1c2ncnnc2C[C@]1(NO)C(=O)O, C8H8N4O4

Frequencies (harmonic, cm-1): 39, 56, 91, 122, 132, 143, 187, 200, 228, 250, 297, 329, 343, 373, 416, 428, 457, 514, 533, 586, 617, 650, 676, 686, 735, 783, 797, 839, 894, 942, 958, 965, 966, 1008, 1017, 1048, 1091, 1106, 1168, 1183, 1212, 1217, 1234, 1260, 1295, 1303, 1316, 1356, 1397, 1412, 1414, 1440, 1470, 1513, 1596, 1622, 1764, 1814, 2996, 3031, 3068, 3135, 3212, 3484, 3761, 3834
Zero-point energy: 454.7 kJ/mol
Entropy at 298.15 K (vibrations below 60 cm^-1 counted as 60): 486.6 J/(mol K)
Rotational constants (GHz): 0.988, 0.436, 0.389

O=C/C=C(/SCOC(F)(F)F)n1ncnn1, C6H5F3N4O2S

Frequencies (harmonic, cm-1): 23, 31, 36, 64, 86, 90, 132, 152, 201, 210, 232, 270, 321, 358, 416, 434, 441, 451, 585, 610, 624, 670, 683, 708, 719, 798, 869, 884, 901, 949, 971, 1001, 1010, 1036, 1078, 1138, 1146, 1188, 1196, 1235, 1252, 1269, 1286, 1315, 1316, 1380, 1405, 1437, 1489, 1504, 1649, 1734, 3020, 3079, 3150, 3204, 3297
Zero-point energy: 339.3 kJ/mol
Entropy at 298.15 K (vibrations below 60 cm^-1 counted as 60): 517.5 J/(mol K)
Rotational constants (GHz): 0.687, 0.336, 0.301

O=C/C=C(\SCOC(F)(F)F)n1ncnn1, C6H5F3N4O2S

Frequencies (harmonic, cm-1): 22, 24, 44, 54, 77, 104, 132, 153, 166, 225, 245, 281, 316, 368, 400, 438, 442, 470, 561, 610, 630, 663, 695, 711, 714, 756, 859, 895, 904, 909, 969, 1010, 1014, 1035, 1077, 1132, 1154, 1193, 1203, 1228, 1257, 1306, 1312, 1318, 1319, 1372, 1385, 1416, 1496, 1497, 1642, 1733, 3008, 3097, 3170, 3207, 3298
Zero-point energy: 339.2 kJ/mol
Entropy at 298.15 K (vibrations below 60 cm^-1 counted as 60): 518.1 J/(mol K)
Rotational constants (GHz): 0.509, 0.438, 0.316

O=C/C=C/[C@H](CO)c1cocn1, C8H9NO3

Frequencies (harmonic, cm-1): 35, 44, 100, 134, 149, 174, 182, 226, 312, 318, 404, 429, 532, 597, 623, 630, 660, 730, 788, 842, 866, 933, 966, 1004, 1018, 1028, 1060, 1093, 1101, 1117, 1159, 1163, 1206, 1234, 1251, 1262, 1311, 1322, 1340, 1369, 1398, 1422, 1466, 1514, 1562, 1628, 1694, 1753, 2922, 2996, 3051, 3099, 3124, 3183, 3286, 3303, 3733
Zero-point energy: 429.7 kJ/mol
Entropy at 298.15 K (vibrations below 60 cm^-1 counted as 60): 443.1 J/(mol K)
Rotational constants (GHz): 1.451, 0.509, 0.388

O=C/C=C\[C@H](CO)c1cocn1, C8H9NO3

Frequencies (harmonic, cm-1): 45, 74, 96, 144, 157, 170, 200, 240, 316, 368, 393, 432, 570, 624, 637, 700, 730, 785, 808, 832, 860, 927, 934, 952, 987, 989, 1025, 1036, 1088, 1106, 1119, 1153, 1212, 1234, 1240, 1288, 1300, 1324, 1361, 1392, 1426, 1448, 1467, 1515, 1559, 1629, 1658, 1741, 2950, 3018, 3092, 3097, 3164, 3182, 3287, 3317, 3719
Zero-point energy: 431.4 kJ/mol
Entropy at 298.15 K (vibrations below 60 cm^-1 counted as 60): 434.9 J/(mol K)
Rotational constants (GHz): 1.168, 0.846, 0.557